Calculated enthalpies of isomers (gas phase, 298.15 K):

C4H7NO3 (±1.5 kJ/mol):

isomer: enthalpy above the lowest of these (kJ/mol)
- O=[N+]([O-])[C@@H]1CCOC1: 342
- O=NO[C@@H]1CCCO1: 314
- O=C1C[C@@H](O)CN1O: 171
- N[C@@H](C(=O)O)[C@H]1CO1: 119
- C=CN[C@@H](O)C(=O)O: 67
- N[C@@H]1C[C@H](O)C(=O)O1: 14
- N[C@@H]1C[C@H](O)OC1=O: 11
- CN(C)C(=O)C(=O)O: 0

C17H23N3O3 (±1.4 kJ/mol):

- O=C(O[C@@H]1CC[C@@H]2CCCC[C@@H]2O1)c1[nH]ncc1/N=C\C1CC1: 11
- O=C(O[C@@H]1CC[C@@H]2CCCC[C@@H]2O1)c1[nH]ncc1/N=C/C1CC1: 7
- O=C(O[C@@H]1CC[C@@H]2CCCC[C@H]2O1)c1[nH]ncc1/N=C\C1CC1: 0
- O=C(O[C@@H]1CC[C@@H]2CCCC[C@H]2O1)c1[nH]ncc1/N=C/C1CC1: 0

C5H14BNO4 (±2 kJ/mol):

- CN(C)COCOCB(O)O: 89
- CO[C@@](O)(CN(C)C)B(O)O: 56
- CN(C)[C@@H](O)[C@@H](O)CB(O)O: 0

C8H12BN3O3 (±3 kJ/mol):

- CNC#C[C@@H](NCc1cocn1)B(O)O: 346
- OB(O)[C@@H]1C[C@H](COc2ccnnc2)N1: 315
- CC/C(=C/B(O)O)c1nncn1C(C)=O: 128
- CC(C)OB(O)c1nccnc1C(N)=O: 45
- CC(C)c1cncc(B(O)OC(N)=O)n1: 0

C10H17F3O (±1 kJ/mol):

- CC(C)(C)[C@@H]1CCC[C@@H](C(F)(F)F)O1: 10
- CC(C)(C)[C@@H]1CCC[C@H](C(F)(F)F)O1: 0

C13H20N4O4 (±1.3 kJ/mol):

- CC(=O)N[C@@H]1C[C@]1(C=O)[C@](C)(OC(C)(C)C)c1nnon1: 11
- CC(=O)N[C@@H]1C[C@]1(C=O)[C@@](C)(OC(C)(C)C)c1nnon1: 8
- CC(=O)N[C@@H]1C[C@@]1(C=O)[C@@](C)(OC(C)(C)C)c1nnon1: 7
- CC(=O)N[C@@H]1C[C@@]1(C=O)[C@](C)(OC(C)(C)C)c1nnon1: 0